Computed effects of one substituent (isolated molecules, 298.15 K, machine-learned potential, ±0.6 kcal/mol):

**Deprotonation enthalpy**

substituent	molecule	product	deprotonation enthalpy (kcal/mol)
hydroxy	OCC(CO)c1cccs1	[O-]CC(CO)c1cccs1	353.6
acetamido	CC(=O)NCC(CO)c1cccs1	CC(=O)NCC(C[O-])c1cccs1	354.4
4-methylphenyl	Cc1ccc(CC(CO)c2cccs2)cc1	Cc1ccc(CC(C[O-])c2cccs2)cc1	363.4
methoxycarbonyl	COC(=O)CC(CO)c1cccs1	COC(=O)CC(C[O-])c1cccs1	364.4
H	CC(CO)c1cccs1	CC(C[O-])c1cccs1	367.0

**Hydrolysis of the C(=O)-N bond with O**

substituent	molecule	product	reaction enthalpy (kcal/mol)
ethyl	CCCC(=O)Nc1cccc(SC)c1	CCCC(=O)O + CSc1cccc(N)c1	3.3
aminomethyl	CSc1cccc(NC(=O)CCN)c1	CSc1cccc(N)c1 + NCCC(=O)O	5.2
amino	CSc1cccc(NC(=O)CN)c1	CSc1cccc(N)c1 + NCC(=O)O	5.8
methoxycarbonyl	COC(=O)CC(=O)Nc1cccc(SC)c1	COC(=O)CC(=O)O + CSc1cccc(N)c1	6.7
dimethylamino	CSc1cccc(NC(=O)CN(C)C)c1	CN(C)CC(=O)O + CSc1cccc(N)c1	6.9

**Proton affinity**

substituent	molecule	product	proton affinity (kcal/mol)
chloro	NCC1CCN(Cl)C1	NCC1CC[NH+](Cl)C1	227.0
methylthio	CSN1CCC(CN)C1	CS[NH+]1CCC(CN)C1	234.1
amino	NCC1CCN(N)C1	NCC1CC[NH+](N)C1	237.3
methyl	CN1CCC(CN)C1	C[NH+]1CCC(CN)C1	242.1
tert-butyl	CC(C)(C)N1CCC(CN)C1	CC(C)(C)[NH+]1CCC(CN)C1	247.3